**Heats of reaction (computed, isolated molecules, 298.15 K, machine-learned potential, ±3 kJ/mol)**

| reaction | reaction enthalpy (kJ/mol) | ΔG (kJ/mol) |
| --- | --- | --- |
| CC(C)CPF + ClCl = CC(CCl)CPF + Cl | -121 | -118 |
| CC(C)CPF + C = CCC + CCPF | 17 | 9 |
| CC(C)CPF + ClCl = CC(C)(Cl)CPF + Cl | -137 | -133 |
| CC(C)CC(=O)C=CO + Br = CC(C)CC(=O)CC(O)Br | -33 | 12 |
| CC(C)CC(=O)C=CO + Br = CC(C)CC(=O)C(Br)CO | -10 | 34 |
| CC(C)CC(=O)C=CO + O = CC(C)CC(O)(O)C=CO | 23 | 71 |
| CC(C)CC(=O)C=CO + C#N = CC(C)CC(O)(C#N)C=CO | 13 | 57 |